Enthalpies of isomers (calculated, gas phase, 298.15 K, ±0.02 eV):

C6H6F3NO2:

isomer	enthalpy above the lowest of these (eV)
O=[N+]([O-])/C=C/[C@@H]1C[C@H]1C(F)(F)F	3.485
FC(F)(F)O/N=C/C=C/[C@@H]1CO1	2.885
O=[N+]([O-])C1=CCC[C@@H]1C(F)(F)F	2.543
O=[N+]([O-])[C@@H]1CCC=C1C(F)(F)F	2.513
C#C[C@@H](N)C(=O)OCC(F)(F)F	1.345
CC(=O)NC=C=COC(F)(F)F	1.043
N#CC/C=C/[C@@H](O)OC(F)(F)F	0.332
CC(=O)O/C=C\C=N\C(F)(F)F	0.098
OCc1ccc(OC(F)(F)F)[nH]1	0.091
CC(=O)/C=N/C(=O)CC(F)(F)F	0.046
C=C/C=C(\N)C(=O)OC(F)(F)F	0.034
N#CCCC(=O)COC(F)(F)F	0.000

C4H11BNO2P:

isomer	enthalpy above the lowest of these (eV)
CP(C)[N@@]1C[C@H]1B(O)O	0.557
CP(C)OB(O)[C@@H]1CN1	0.514
CP(C)/C=N/CB(O)O	0.354
CP(C)CC(=N)B(O)O	0.000

C8H12N2O4S2:

isomer	enthalpy above the lowest of these (eV)
CS(=O)(=O)CNc1cncc(S(C)(=O)=O)c1	0.528
CS(=O)(=O)c1cccc(S(=O)(=O)NCN)c1	0.261
CS(=O)(=O)CNS(=O)(=O)c1cccc(N)c1	0.000